# Calculated acidities (isolated molecules, 298.15 K, from a machine-learned potential, ±0.6 kcal/mol)

## Fc1c[nH]c2cc(C(F)(F)F)ccc12

ion formed: atom, deprotonation enthalpy (kcal/mol)
Fc1c[n-]c2cc(C(F)(F)F)ccc12: N, 335.7

## Fc1c[nH]c2cc(C3CC3)ccc12

Fc1c[n-]c2cc(C3CC3)ccc12: N, 345.6

## Fc1ccc2c(-c3ccccc3)c[nH]c2c1

Fc1ccc2c(-c3ccccc3)c[n-]c2c1: N, 339.6